Conformers, computed (gas phase, atoms numbered as in the SMILES, hydrogens last, machine-learned potential, ±0.004 eV)

**CC(C)(C)[C@H]1C[C@H]2CS[C@@H](S)C[C@]21[C@H](N)OC(F)(F)F**

| conformer | shape | relative energy (eV) |
| --- | --- | --- |
| 1 | C1-C2-C5-C6 -49°; S9-C10-S11-H37 62°; C12-C13-C14-N15 -62°; C13-C14-N15-H41 177°; C13-C14-O16-C17 -150° | 0.000 |
| 2 | C1-C2-C5-C6 63°; S9-C10-S11-H37 64°; C12-C13-C14-N15 175°; C13-C14-N15-H41 172°; C13-C14-O16-C17 -139°; C6 on C7 axial; S11 on C10 equatorial; C14 on C13 axial; C5 on C13 axial | 0.032 |
| 3 | C1-C2-C5-C6 178°; S9-C10-S11-H37 -58°; C12-C13-C14-N15 175°; C13-C14-N15-H41 173°; C13-C14-O16-C17 -140° | 0.034 |
| 4 | C1-C2-C5-C6 -59°; S9-C10-S11-H37 177°; C12-C13-C14-N15 176°; C13-C14-N15-H41 173°; C13-C14-O16-C17 -136° | 0.083 |

**CC(C)(C)[C@H]1C[C@@H]2CS[C@H](S)C[C@]21[C@H](N)OC(F)(F)F**

| conformer | shape | relative energy (eV) |
| --- | --- | --- |
| 1 | C1-C2-C5-C6 69°; S9-C10-S11-H37 65°; C12-C13-C14-N15 -165°; C13-C14-N15-H41 175°; C13-C14-O16-C17 -143° | 0.000 |
| 2 | C1-C2-C5-C6 68°; S9-C10-S11-H37 -155°; C12-C13-C14-N15 -166°; C13-C14-N15-H41 175°; C13-C14-O16-C17 -144° | 0.091 |
| 3 | C1-C2-C5-C6 -51°; S9-C10-S11-H37 66°; C12-C13-C14-N15 -32°; C13-C14-N15-H41 176°; C13-C14-O16-C17 -142° | 0.136 |
| 4 | C1-C2-C5-C6 -55°; S9-C10-S11-H37 -62°; C12-C13-C14-N15 69°; C13-C14-N15-H41 179°; C13-C14-O16-C17 -151° | 0.143 |
| 5 | C1-C2-C5-C6 -178°; S9-C10-S11-H37 65°; C12-C13-C14-N15 68°; C13-C14-N15-H41 178°; C13-C14-O16-C17 -150° | 0.174 |

**[N-]=[N+]=CCC1CCC1**

| conformer | shape | relative energy (eV) |
| --- | --- | --- |
| 1 | N2-C3-C4-C5 -93°; C3-C4-C5-C6 172° | 0.000 |
| 2 | N2-C3-C4-C5 -95°; C3-C4-C5-C6 -52° | 0.008 |
| 3 | N2-C3-C4-C5 -112°; C3-C4-C5-C6 -171° | 0.008 |
| 4 | N2-C3-C4-C5 -105°; C3-C4-C5-C6 72° | 0.021 |
| 5 | N2-C3-C4-C5 -105°; C3-C4-C5-C6 -169° | 0.038 |

**O=C(O)c1cc2c(CO)cnnc2cc1NC(=O)n1cnc(O)n1**

| conformer | shape | relative energy (eV) |
| --- | --- | --- |
| 1 | O1-C2-O3-H25 0°; O1-C2-C4-C5 -178°; C6-C7-C8-O9 59°; C7-C8-O9-H29 61°; C14-C15-N16-C17 -2°; hydrogen bond N16-H···O1 1.84 Å | 0.000 |
| 2 | O1-C2-O3-H25 0°; O1-C2-C4-C5 -178°; C6-C7-C8-O9 -179°; C7-C8-O9-H29 -179°; C14-C15-N16-C17 -2°; hydrogen bond N16-H···O1 1.85 Å | 0.062 |
| 3 | O1-C2-O3-H25 0°; O1-C2-C4-C5 179°; C6-C7-C8-O9 -61°; C7-C8-O9-H29 -177°; C14-C15-N16-C17 1°; hydrogen bond N16-H···O1 1.85 Å | 0.063 |
| 4 | O1-C2-O3-H25 0°; O1-C2-C4-C5 -5°; C6-C7-C8-O9 -61°; C7-C8-O9-H29 -62°; C14-C15-N16-C17 -4° | 0.169 |

**C[S@](=O)[C@](O)(C#N)CC(F)(F)F**

| conformer | shape | relative energy (eV) |
| --- | --- | --- |
| 1 | C1-S2-C4-O5 70°; S2-C4-O5-H16 37°; S2-C4-C8-C9 -168°; C4-C8-C9-F10 -50°; hydrogen bond O5-H···O3 1.98 Å | 0.000 |
| 2 | C1-S2-C4-O5 73°; S2-C4-O5-H16 31°; S2-C4-C8-C9 80°; C4-C8-C9-F10 -50°; hydrogen bond O5-H···O3 1.86 Å | 0.017 |
| 3 | C1-S2-C4-O5 143°; S2-C4-O5-H16 -34°; S2-C4-C8-C9 64°; C4-C8-C9-F10 178°; hydrogen bond O5-H···O3 1.90 Å | 0.048 |
| 4 | C1-S2-C4-O5 152°; S2-C4-O5-H16 -41°; S2-C4-C8-C9 -176°; C4-C8-C9-F10 -58°; hydrogen bond O5-H···O3 2.04 Å | 0.106 |
| 5 | C1-S2-C4-O5 161°; S2-C4-O5-H16 -44°; S2-C4-C8-C9 -38°; C4-C8-C9-F10 -170°; hydrogen bond O5-H···O3 2.13 Å | 0.119 |

**C[S@](=O)[C@@](O)(C#N)CC(F)(F)F**

| conformer | shape | relative energy (eV) |
| --- | --- | --- |
| 1 | C1-S2-C4-O5 72°; S2-C4-O5-H16 34°; S2-C4-C8-C9 -61°; C4-C8-C9-F10 55°; hydrogen bond O5-H···O3 1.91 Å | 0.000 |
| 2 | C1-S2-C4-O5 -68°; S2-C4-O5-H16 -165°; S2-C4-C8-C9 -178°; C4-C8-C9-F10 -51° | 0.048 |
| 3 | C1-S2-C4-O5 175°; S2-C4-O5-H16 -57°; S2-C4-C8-C9 161°; C4-C8-C9-F10 49° | 0.060 |
| 4 | C1-S2-C4-O5 72°; S2-C4-O5-H16 36°; S2-C4-C8-C9 -173°; C4-C8-C9-F10 -59°; hydrogen bond O5-H···O3 1.97 Å | 0.062 |
| 5 | C1-S2-C4-O5 -68°; S2-C4-O5-H16 -80°; S2-C4-C8-C9 64°; C4-C8-C9-F10 -68° | 0.088 |